Bond strengths of O=C(O)C(NC1CO1)C1CO1, calculated (isolated molecules, 298.15 K, from a machine-learned potential, ±2 kJ/mol)

| bond | radicals formed | bond dissociation enthalpy (kJ/mol) |
| --- | --- | --- |
| C-N | O=C(O)[CH]C1CO1 + [NH]C1CO1 | 312 |
| C-C | O=C(O)[CH]NC1CO1 + [CH]1CO1 | 322 |
| C-H | O=C(O)[C](NC1CO1)C1CO1 + hydrogen atom, [H] | 342 |
| C-C | O=[C]O + [CH](NC1CO1)C1CO1 | 349 |
| C-N | [NH]C(C(=O)O)C1CO1 + [CH]1CO1 | 392 |
| N-H | O=C(O)C([N]C1CO1)C1CO1 + hydrogen atom, [H] | 405 |
| C-H | O=C(O)C(N[C]1CO1)C1CO1 + hydrogen atom, [H] | 425 |
| C-H | O=C(O)C(NC1[CH]O1)C1CO1 + hydrogen atom, [H] | 428 |
| C-H | O=C(O)C(NC1CO1)C1[CH]O1 + hydrogen atom, [H] | 437 |
| C-H | O=C(O)C(NC1CO1)[C]1CO1 + hydrogen atom, [H] | 438 |
| C-O | O=[C]C(NC1CO1)C1CO1 + hydroxyl radical, [OH] | 460 |
| O-H | [O]C(=O)C(NC1CO1)C1CO1 + hydrogen atom, [H] | 465 |